Calculated geometry (gas phase, Å, at the energy minimum)

CO/C(C)=N/CO, C4H9NO2:

Rotational constants (GHz): 4.228, 1.701, 1.245

16
C4H9NO2
C 0.868 -0.138 -2.264
O -0.392 0.203 -1.691
C -0.452 0.146 -0.348
C -1.818 0.492 0.161
N 0.565 -0.171 0.339
C 0.433 -0.195 1.775
O 1.545 -0.838 2.346
H 0.732 -0.053 -3.336
H 1.641 0.544 -1.918
H 1.149 -1.152 -1.988
H -2.461 0.791 -0.659
H -1.755 1.301 0.888
H -2.255 -0.371 0.663
H 0.353 0.832 2.151
H -0.445 -0.754 2.106
H 2.291 -0.637 1.776

CO/C(C)=N/COC(F)(F)F, C5H8F3NO2:

Rotational constants (GHz): 2.154, 0.589, 0.555

19
C5H8F3NO2
C 0.748 1.159 2.555
O 1.142 1.505 1.226
C 0.402 0.979 0.242
C 0.939 1.370 -1.099
N -0.595 0.239 0.522
C -1.361 -0.295 -0.563
O -0.582 -1.107 -1.474
C -0.514 -2.409 -1.172
F -0.010 -2.639 0.042
F -1.712 -3.005 -1.206
F 0.263 -2.999 -2.065
H 1.465 1.651 3.203
H -0.261 1.513 2.756
H 0.775 0.081 2.689
H 1.418 2.342 -1.028
H 1.678 0.638 -1.419
H 0.152 1.395 -1.848
H -2.168 -0.902 -0.164
H -1.780 0.485 -1.198

CO/C(C)=N\COC(F)(F)F, C5H8F3NO2:

Rotational constants (GHz): 2.635, 0.486, 0.457

19
C5H8F3NO2
C -0.901 -2.650 -0.333
O -0.112 -1.465 -0.337
C -0.276 -0.556 0.664
C -1.203 -0.874 1.792
N 0.361 0.538 0.630
C 1.221 0.750 -0.496
O 1.819 2.049 -0.403
C 1.151 3.030 -1.016
F -0.123 3.128 -0.627
F 1.758 4.175 -0.756
F 1.123 2.872 -2.350
H -1.962 -2.418 -0.401
H -0.710 -3.251 0.554
H -0.598 -3.206 -1.214
H -0.899 -1.784 2.308
H -2.222 -1.015 1.436
H -1.179 -0.042 2.487
H 0.693 0.659 -1.445
H 2.061 0.059 -0.492

CO/C(C)=N\COc1ccccc1, C10H13NO2:

Rotational constants (GHz): 2.153, 0.344, 0.323

26
C10H13NO2
C 0.677 -0.061 -4.174
O 0.172 -0.332 -2.872
C 1.045 -0.462 -1.833
C 2.505 -0.258 -2.082
N 0.611 -0.743 -0.678
C -0.814 -0.922 -0.539
O -1.141 -1.342 0.765
C -1.067 -0.420 1.765
C -1.531 -0.848 3.010
C -1.516 0.017 4.092
C -1.038 1.318 3.949
C -0.574 1.735 2.711
C -0.579 0.876 1.613
H 1.215 0.885 -4.204
H 1.325 -0.864 -4.523
H -0.194 0.001 -4.818
H 2.705 0.756 -2.427
H 2.882 -0.947 -2.836
H 3.028 -0.427 -1.148
H -1.174 -1.717 -1.190
H -1.352 -0.001 -0.782
H -1.902 -1.859 3.101
H -1.882 -0.325 5.050
H -1.027 1.992 4.793
H -0.190 2.738 2.588
H -0.182 1.211 0.669

CO/C(C)=N\C[S@@](C)=O, C5H11NO2S:

Rotational constants (GHz): 2.342, 0.986, 0.869

20
C5H11NO2S
C -2.349 -1.056 0.129
O -1.263 -0.625 0.946
C -0.012 -0.927 0.528
C 0.212 -2.258 -0.114
N 0.968 -0.143 0.746
C 0.634 1.174 1.205
S 0.202 2.212 -0.249
C 1.814 2.138 -1.035
O -0.705 1.403 -1.105
H -3.246 -0.691 0.617
H -2.392 -2.142 0.062
H -2.262 -0.608 -0.859
H -0.216 -3.056 0.492
H 1.279 -2.411 -0.228
H -0.259 -2.289 -1.096
H -0.235 1.230 1.860
H 1.491 1.654 1.676
H 2.540 2.659 -0.414
H 1.711 2.641 -1.993
H 2.087 1.094 -1.169

CO/C(C)=N/C[N+](=O)[O-], C4H8N2O3:

Rotational constants (GHz): 3.444, 0.943, 0.873

17
C4H8N2O3
C 2.417 0.476 0.975
O 1.403 -0.511 1.182
C 0.371 -0.482 0.334
C -0.643 -1.517 0.705
N 0.358 0.371 -0.614
C -0.763 0.415 -1.480
N -1.945 1.161 -0.871
O -2.746 1.619 -1.668
O -2.036 1.216 0.341
H 3.145 0.305 1.759
H 1.992 1.474 1.048
H 2.868 0.356 -0.007
H -1.300 -1.103 1.466
H -1.253 -1.812 -0.144
H -0.138 -2.388 1.112
H -0.539 0.974 -2.381
H -1.190 -0.552 -1.756